Distorted molecules: calculated positions (Å) and forces (kJ/mol/Å, ±0.9); atoms in the order of the SMILES, hydrogens last

## COC(=O)CC(=O)O/N=C/C=O

Energy above the relaxed shape: 515.8 kJ/mol

atom x y z Fx Fy Fz
C1 2.443 0.770 0.739 615.5 200.4 -83.9
O2 1.584 0.973 -0.192 -796.9 27.5 -556.5
C3 1.146 -0.073 -0.971 292.1 185.0 311.5
O4 1.708 -1.089 -0.951 231.8 -381.1 60.8
C5 0.126 0.063 -1.893 -279.9 223.2 -597.7
C6 -0.975 0.979 -1.637 -241.5 905.4 84.7
O7 -1.108 2.160 -2.139 35.5 -582.6 157.4
O8 -1.859 0.844 -0.379 398.9 -255.1 -238.8
N9 -1.175 -0.332 0.223 -652.7 34.4 361.0
C10 -2.145 -0.685 1.299 305.0 569.4 -367.1
C11 -1.614 -1.649 2.074 -183.4 -668.0 571.4
O12 -2.187 -2.164 3.179 205.8 278.5 -393.9
H13 3.371 0.704 0.127 52.4 -103.9 136.6
H14 2.309 0.081 1.457 -66.1 -254.5 208.4
H15 2.545 1.750 1.087 34.3 122.4 175.8
H16 -0.360 -0.848 -2.138 26.8 -126.9 14.3
H17 0.552 0.440 -2.979 -77.3 -69.7 266.4
H18 -2.788 0.159 1.711 28.1 -147.9 -102.8
H19 -0.893 -2.332 1.639 71.3 43.4 -7.6

## O=C(CCF)[C@@H](O)C1CCC1

Energy above the relaxed shape: 405.6 kJ/mol

atom x y z Fx Fy Fz
O1 0.876 2.271 0.973 -143.9 -723.0 8.3
C2 0.741 0.854 1.042 384.5 870.6 -27.1
C3 2.012 0.128 1.159 73.9 18.1 183.0
C4 3.086 0.388 0.173 -145.4 304.8 -225.0
F5 2.523 -0.021 -1.068 52.2 -11.8 15.9
C6 -0.511 0.246 1.167 -12.4 -410.3 -25.2
O7 -1.492 1.076 1.310 -335.7 468.2 -0.7
C8 -0.738 -0.680 -0.115 -308.0 721.8 159.6
C9 -1.023 0.215 -1.442 587.8 -440.0 -21.0
C10 -1.937 -0.887 -1.751 -392.2 2.2 -313.8
C11 -2.139 -1.118 -0.297 488.4 -799.4 -272.8
H12 2.393 0.408 2.152 3.5 32.6 -6.8
H13 1.829 -0.893 1.330 -21.6 -159.6 -40.7
H14 3.214 1.561 0.026 9.1 -243.6 61.3
H15 4.006 -0.142 0.284 45.3 -23.0 38.8
H16 -0.581 -0.357 2.089 91.5 -71.3 -25.3
H17 -1.131 1.985 1.174 -36.7 -65.1 14.2
H18 -0.124 -1.421 -0.021 395.2 -399.0 -76.8
H19 -1.350 1.152 -1.304 -129.3 296.7 79.5
H20 -0.076 0.146 -2.016 -65.4 86.6 -20.9
H21 -1.411 -1.727 -2.276 -64.5 73.1 52.3
H22 -2.884 -0.545 -2.353 153.3 -99.6 76.6
H23 -2.275 -2.176 0.034 -12.2 38.3 -36.9
H24 -2.767 -0.648 0.180 -617.4 532.6 403.3

## O=C1N[C@@H](c2ccncc2)[C@H]1C1CC1

Energy above the relaxed shape: 1099.0 kJ/mol

atom x y z Fx Fy Fz
O1 2.265 -1.279 -2.227 -167.6 151.3 328.7
C2 1.576 -1.091 -1.128 937.8 -255.0 -714.1
N3 2.012 -1.125 0.113 -0.1 63.3 294.3
C4 0.480 -1.235 0.582 422.1 -633.2 -171.9
C5 0.080 -0.145 1.439 -835.3 -1452.2 -377.2
C6 0.729 0.790 1.711 904.3 1842.7 97.2
C7 -0.022 1.948 2.270 84.3 78.8 254.0
N8 -1.229 1.779 2.946 284.4 313.0 -173.1
C9 -1.810 0.679 2.655 -306.4 -549.1 184.9
C10 -1.172 -0.367 1.930 -551.0 -140.3 189.2
C11 0.258 -1.364 -1.083 -846.0 -14.9 272.6
C12 -0.741 -0.372 -1.608 975.1 180.6 -189.7
C13 -0.351 0.164 -2.916 -880.0 252.8 6.2
C14 0.117 1.082 -1.990 -1666.5 259.9 103.1
H15 2.991 -1.278 0.627 -301.7 60.1 -192.6
H16 0.548 -2.467 0.890 -111.5 354.5 23.1
H17 1.676 1.205 1.007 -211.3 -163.5 230.8
H18 0.444 3.043 2.426 -85.5 -275.2 -53.5
H19 -2.879 0.315 3.324 297.2 144.1 -217.6
H20 -1.858 -1.414 1.880 235.2 284.6 -31.7
H21 -0.182 -2.316 -1.540 155.5 42.4 131.1
H22 -1.652 -0.266 -1.393 -655.3 46.0 228.2
H23 0.399 -0.178 -3.304 710.9 -462.6 -498.4
H24 -1.245 0.446 -3.528 127.9 -26.4 12.1
H25 0.951 1.221 -1.744 1174.8 170.1 349.2
H26 -0.763 2.059 -1.700 308.6 -272.2 -84.8

## O/C=C\C=N\OC(F)(F)F

Energy above the relaxed shape: 70.6 kJ/mol

atom x y z Fx Fy Fz
O1 -0.283 -0.659 -2.189 -1.1 -3.6 -1.4
C2 0.209 0.565 -2.360 2.5 6.5 2.3
C3 0.559 1.421 -1.375 0.6 -3.0 -2.5
C4 0.440 1.108 0.025 -1.3 -0.2 -2.2
N5 -0.016 -0.036 0.396 0.8 -4.0 17.5
O6 -0.042 -0.103 1.811 -11.4 108.9 -5.7
C7 -0.510 -1.324 2.188 -457.4 591.7 251.8
F8 0.165 -2.196 1.803 618.0 -785.2 -351.9
F9 -0.513 -1.331 3.507 -36.0 48.9 96.3
F10 -1.743 -1.549 1.752 -113.3 38.3 -2.6
H11 -0.352 -0.837 -1.232 -0.1 2.1 0.5
H12 0.312 0.834 -3.401 -0.3 -0.7 -0.5
H13 0.948 2.388 -1.646 0.0 0.8 -1.7
H14 0.732 1.836 0.774 -0.8 -0.3 0.1

## C#CNC(=S)NOC(C)=O

Energy above the relaxed shape: 25.7 kJ/mol

atom x y z Fx Fy Fz
C1 1.996 -0.948 -2.981 -1.5 -1.9 3.9
C2 1.455 -1.476 -2.043 1.2 1.9 -3.2
N3 0.841 -2.025 -0.977 1.7 5.3 5.0
C4 0.443 -1.331 0.139 -19.3 -16.3 6.9
S5 -0.356 -2.056 1.372 3.2 3.1 -5.5
N6 0.854 -0.018 0.105 -51.4 84.1 44.9
O7 0.178 0.829 1.043 475.9 -178.8 110.4
C8 -1.003 1.187 0.741 -289.3 88.8 -81.9
C9 -1.623 1.881 1.908 -27.7 12.6 8.6
O10 -1.484 0.975 -0.331 -85.2 -1.2 -83.7
H11 2.483 -0.500 -3.809 0.3 0.7 -1.4
H12 0.598 -3.001 -0.979 1.4 -1.0 1.3
H13 0.836 0.423 -0.809 -7.3 -1.1 -6.1
H14 -2.509 2.413 1.580 0.0 0.7 2.2
H15 -0.911 2.558 2.372 -1.6 0.9 0.3
H16 -1.897 1.122 2.640 -0.4 2.3 -1.5

## C=C[C@@H](O)/C=C\C(=O)OC(F)(F)F

Energy above the relaxed shape: 123.9 kJ/mol

atom x y z Fx Fy Fz
C1 1.683 -1.636 2.404 155.4 -79.2 168.3
C2 0.740 -1.118 1.612 126.8 -357.8 -195.1
C3 0.329 0.283 1.585 -253.7 58.1 25.3
O4 0.660 1.006 2.783 153.9 230.3 -437.5
C5 0.918 1.008 0.430 168.7 116.9 82.7
C6 0.548 1.106 -0.843 -49.6 -68.5 -0.2
C7 -0.593 0.344 -1.342 -118.4 -93.7 189.7
O8 -1.254 -0.492 -0.754 94.8 71.6 -53.7
O9 -0.941 0.776 -2.569 -15.7 68.4 -139.1
C10 -1.996 0.214 -3.175 -65.8 10.4 -445.2
F11 -3.163 0.431 -2.669 -32.1 66.1 78.0
F12 -1.890 -1.078 -3.390 53.3 -4.3 21.9
F13 -2.056 0.796 -4.548 46.5 -98.7 333.7
H14 2.171 -1.052 3.230 -65.3 -30.5 -89.1
H15 2.119 -2.705 2.394 -122.0 173.2 -44.3
H16 0.434 -1.863 0.744 6.6 199.4 170.6
H17 -0.804 0.248 1.483 111.0 32.6 -4.0
H18 0.376 0.468 3.426 -146.9 -271.8 388.2
H19 1.828 1.578 0.747 -84.3 -38.2 -32.3
H20 1.030 1.753 -1.542 36.8 16.0 -17.4